Computed enthalpies of homolysis (gas phase, 298.15 K, machine-learned potential, ±1.8 kJ/mol)

C=C=CC1CCC1

bond: radicals formed, enthalpy of homolysis (kJ/mol)
C-C: [CH]=C=C + [CH]1CCC1, 338.3
C-H: C=C=C[C]1CCC1 + [H], 362.6
C-H: C=C=[C]C1CCC1 + [H], 367.4
C-H: [CH]=C=CC1CCC1 + [H], 374.0
C-H: C=C=CC1C[CH]C1 + [H], 419.7
C-H: C=C=CC1[CH]CC1 + [H], 421.3

C=C=CC=C

C-H: [CH]=C=CC=C + [H], 349.8
C-H: C=C=[C]C=C + [H], 361.9
C-C: [CH]=C=C + [CH]=C, 393.5
C-H: C=[C]C=C=C + [H], 460.2
C-H: [CH]=CC=C=C + [H], 471.0

C=C=CC=O

C-C: [CH]=C=C + [CH]=O, 320.0
C-H: [CH]=C=CC=O + [H], 370.9
C-H: C=C=C[C]=O + [H], 382.5
C-H: C=C=[C]C=O + [H], 390.6

C=C=CCC(=O)O

C-C: [CH]=C=C + [CH2]C(=O)O, 314.4
C-C: [CH2]C=C=C + O=[C]O, 331.7
C-H: C=C=C[CH]C(=O)O + [H], 343.9
C-H: [CH]=C=CCC(=O)O + [H], 375.5
C-H: C=C=[C]CC(=O)O + [H], 377.2
C-O: C=C=CC[C]=O + [OH], 456.0
O-H: C=C=CCC([O])=O + [H], 459.1